# Calculated isomers (isolated molecules, 298.15 K)

## C7H6N2O3 (±2 kJ/mol)

isomer: relative enthalpy (kJ/mol)
COC(=O)c1ccnc(C=O)n1: 0.0
NC(=O)c1ccc([N+](=O)[O-])cc1: 143.6
N#C[C@H](Cc1ccco1)[N+](=O)[O-]: 315.3

## C13H27N (±1 kJ/mol)

CC(C)(C)[C@H]1CCC[C@@H](C(C)(C)C)N1: 0.0
CC(C)(C)[C@H]1CCC[C@H](C(C)(C)C)N1: 20.0

## C18H22F2N4 (±4 kJ/mol)

FC(F)c1cccc2n[nH]c(/C=N/[C@H]3CCCN[C@@H]4CCC[C@@H]43)c12: 0.0
FC(F)[C@H]1CCC[C@@]2(CCCc3nccc4cnnnc34)CC[C@@H]12: 128.1

## C13H17ClSi (±1 kJ/mol)

C[Si](C)(C)/C=C/C=C/c1ccc(Cl)cc1: 0.0
C[Si](C)(C)/C=C\C=C\c1ccc(Cl)cc1: 6.6
C[Si](C)(C)/C=C/C=C\c1ccc(Cl)cc1: 10.0
C[Si](C)(C)/C=C\C=C/c1ccc(Cl)cc1: 18.7